Deprotonation enthalpies, computed (isolated molecules, 298.15 K, from a machine-learned potential, ±0.5 kcal/mol):

CC(=O)OCNC(=O)C(N)C(C)C:

ion formed: atom | deprotonation enthalpy (kcal/mol)
CC(=O)OC[N-]C(=O)C(N)C(C)C: N | 350.1
[CH2-]C(=O)OCNC(=O)C(N)C(C)C: C | 361.1
CC(=O)OCNC(=O)[C-](N)C(C)C: C | 369.3

CC(=O)NCC(=O)C=CCl:

CC(=O)N[CH-]C(=O)C=CCl: C | 341.4
CC(=O)[N-]CC(=O)C=CCl: N | 346.5
[CH2-]C(=O)NCC(=O)C=CCl: C | 364.5

CS(=O)(=O)c1ccc(C=O)[nH]1:

CS(=O)(=O)c1ccc(C=O)[n-]1: N | 326.1
[CH2-]S(=O)(=O)c1ccc(C=O)[nH]1: C | 353.7